# Calculated enthalpies of isomers (gas phase, 298.15 K)

## C10H14 (±0.8 kJ/mol)

| isomer | enthalpy above the lowest of these (kJ/mol) |
| --- | --- |
| CC(C)[C@H]1[C@@H]2C=CC=C[C@@H]21 | 0 |
| CC(C)[C@@H]1[C@@H]2C=CC=C[C@@H]21 | 2 |

## C4H9BO4S (±1.9 kJ/mol)

| isomer | enthalpy above the lowest of these (kJ/mol) |
| --- | --- |
| CC(=O)O[C@@H](CS)B(O)O | 0 |
| O=C(CB(O)O)SCCO | 15 |
| O=C(CS)C[C@@H](O)B(O)O | 45 |
| CS(=O)(=O)[C@@H]1C[C@@H]1B(O)O | 116 |

## C9H10FN (±0.9 kJ/mol)

| isomer | enthalpy above the lowest of these (kJ/mol) |
| --- | --- |
| Cc1ccc([C@@H]2C[N@@]2F)cc1 | 0 |
| Cc1ccc([C@@H]2C[N@]2F)cc1 | 8 |

## C12H17N3O4S3 (±1.3 kJ/mol)

| isomer | enthalpy above the lowest of these (kJ/mol) |
| --- | --- |
| O=[N+]([O-])[C@@H]1CSC[C@@H]2CCS[C@@H](NS(=O)(=O)c3cc[nH]c3)[C@@H]21 | 0 |
| O=[N+]([O-])[C@@H]1CSC[C@@H]2CCS[C@H](NS(=O)(=O)c3cc[nH]c3)[C@@H]21 | 9 |
| O=[N+]([O-])[C@@H]1CSC[C@@H]2CCS[C@H](NS(=O)(=O)c3cc[nH]c3)[C@H]21 | 11 |
| O=[N+]([O-])[C@@H]1CSC[C@H]2CCS[C@@H](NS(=O)(=O)c3cc[nH]c3)[C@@H]21 | 22 |

## C13H14N2 (±3 kJ/mol)

| isomer | enthalpy above the lowest of these (kJ/mol) |
| --- | --- |
| CCc1nccc(Cc2ccccc2)n1 | 0 |
| NCc1cnccc1Cc1ccccc1 | 29 |
| CN(C)c1cc(-c2ccccc2)ccn1 | 32 |
| C=C(C)c1ccc(-c2ccc(N)cc2)[nH]1 | 33 |
| C#Cc1ccc2nc(C(C)(C)C)[nH]c2c1 | 104 |
| C=Cc1ccccc1N(C)c1ccc[nH]1 | 124 |
| c1cc2nc(C3CC3)[nH]c2cc1C1CC1 | 128 |
| c1ccc(Cc2cc(C3CC3)[nH]n2)cc1 | 135 |

## C16H25BrN2O2S (±1.3 kJ/mol)

| isomer | enthalpy above the lowest of these (kJ/mol) |
| --- | --- |
| C=C[C@@H]1C[C@@H](CCCn2cccc2)[C@H](S(N)(=O)=O)CC[C@@H]1Br | 0 |
| C=C[C@@H]1C[C@@H](CCCn2cccc2)[C@@H](S(N)(=O)=O)CC[C@@H]1Br | 10 |
| C=C[C@@H]1C[C@H](CCCn2cccc2)[C@@H](S(N)(=O)=O)CC[C@@H]1Br | 15 |
| C=C[C@@H]1C[C@@H](CCCn2cccc2)[C@@H](S(N)(=O)=O)CC[C@H]1Br | 17 |

## C6H12N2O3 (±0.9 kJ/mol)

| isomer | enthalpy above the lowest of these (kJ/mol) |
| --- | --- |
| CN(/C=C/CCO)C[N+](=O)[O-] | 0 |
| CN(/C=C\CCO)C[N+](=O)[O-] | 14 |

## C7H9BrO2 (±0.8 kJ/mol)

| isomer | enthalpy above the lowest of these (kJ/mol) |
| --- | --- |
| C=CC/C(O)=C/C(=O)CBr | 0 |
| C=CC/C(O)=C\C(=O)CBr | 36 |